## Calculated conformers (isolated molecules, atoms numbered as in the SMILES, hydrogens last, from a machine-learned potential, ±0.1 kcal/mol)

### C#CCCO/C=C/c1ccc(C(F)(F)F)cc1

conformer  shape                                                                                          relative energy (kcal/mol)
1          C2-C3-C4-O5 180°; C3-C4-O5-C6 -178°; C4-O5-C6-C7 -1°; C6-C7-C8-C9 161°; C10-C11-C12-F13 158°   0.00
2          C2-C3-C4-O5 -66°; C3-C4-O5-C6 178°; C4-O5-C6-C7 3°; C6-C7-C8-C9 -153°; C10-C11-C12-F13 -38°    0.86
3          C2-C3-C4-O5 178°; C3-C4-O5-C6 -82°; C4-O5-C6-C7 1°; C6-C7-C8-C9 21°; C10-C11-C12-F13 100°      1.01
4          C2-C3-C4-O5 -180°; C3-C4-O5-C6 -77°; C4-O5-C6-C7 160°; C6-C7-C8-C9 -22°; C10-C11-C12-F13 149°  1.70
5          C2-C3-C4-O5 179°; C3-C4-O5-C6 174°; C4-O5-C6-C7 164°; C6-C7-C8-C9 158°; C10-C11-C12-F13 -156°  1.79

### C#CCCO/C=C\c1ccc(C(F)(F)F)cc1

conformer  shape                                                                                           relative energy (kcal/mol)
1          C2-C3-C4-O5 -180°; C3-C4-O5-C6 -179°; C4-O5-C6-C7 177°; C6-C7-C8-C9 2°; C10-C11-C12-F13 -12°    0.00
2          C2-C3-C4-O5 179°; C3-C4-O5-C6 79°; C4-O5-C6-C7 -171°; C6-C7-C8-C9 178°; C10-C11-C12-F13 110°    0.00
3          C2-C3-C4-O5 178°; C3-C4-O5-C6 79°; C4-O5-C6-C7 -163°; C6-C7-C8-C9 -7°; C10-C11-C12-F13 80°      0.01
4          C2-C3-C4-O5 -179°; C3-C4-O5-C6 -81°; C4-O5-C6-C7 168°; C6-C7-C8-C9 -179°; C10-C11-C12-F13 179°  0.02
5          C2-C3-C4-O5 62°; C3-C4-O5-C6 177°; C4-O5-C6-C7 172°; C6-C7-C8-C9 175°; C10-C11-C12-F13 18°      0.29

### OB(O)N(Cc1cccnc1)[C@@H]1COCS1

conformer  shape                                                                                        relative energy (kcal/mol)
1          H17-O1-B2-O3 -169°; O1-B2-O3-H18 4°; O1-B2-N4-C5 6°; B2-N4-C5-C6 -55°; N4-C5-C6-C7 131°      0.00
2          H17-O1-B2-O3 171°; O1-B2-O3-H18 -2°; O1-B2-N4-C5 -9°; B2-N4-C5-C6 78°; N4-C5-C6-C7 -170°     1.47
3          H17-O1-B2-O3 -167°; O1-B2-O3-H18 -160°; O1-B2-N4-C5 25°; B2-N4-C5-C6 109°; N4-C5-C6-C7 -48°  4.31
4          H17-O1-B2-O3 2°; O1-B2-O3-H18 4°; O1-B2-N4-C5 173°; B2-N4-C5-C6 -102°; N4-C5-C6-C7 -98°      5.49